Computed conformers (gas phase, atoms numbered as in the SMILES, hydrogens last, ±0.4 kJ/mol)

**C=C(/C=C/C)c1ccc(C(F)(F)F)cc1**

conformer: shape | energy above the lowest (kJ/mol)
1: C1-C2-C3-C4 180°; C1-C2-C6-C7 -90°; C8-C9-C10-F11 31° | 0.0
2: C1-C2-C3-C4 -40°; C1-C2-C6-C7 147°; C8-C9-C10-F11 -155° | 3.1
3: C1-C2-C3-C4 40°; C1-C2-C6-C7 -146°; C8-C9-C10-F11 -73° | 3.2

**C=C[C@H](CF)OC/C=C/C=O**

1: C1-C2-C3-C4 -120°; C2-C3-C4-F5 -53°; C2-C3-O6-C7 -68°; C3-O6-C7-C8 -179°; O6-C7-C8-C9 -3° | 0.0
2: C1-C2-C3-C4 121°; C2-C3-C4-F5 171°; C2-C3-O6-C7 -144°; C3-O6-C7-C8 73°; O6-C7-C8-C9 -126° | 1.7
3: C1-C2-C3-C4 -105°; C2-C3-C4-F5 175°; C2-C3-O6-C7 -162°; C3-O6-C7-C8 162°; O6-C7-C8-C9 -3° | 2.2
4: C1-C2-C3-C4 -118°; C2-C3-C4-F5 -53°; C2-C3-O6-C7 -68°; C3-O6-C7-C8 -176°; O6-C7-C8-C9 -137° | 3.7
5: C1-C2-C3-C4 -117°; C2-C3-C4-F5 172°; C2-C3-O6-C7 -73°; C3-O6-C7-C8 -179°; O6-C7-C8-C9 1° | 4.9